# Calculated conformers of C=CC/C=N/CCl (gas phase, atoms numbered as in the SMILES, hydrogens last, ±0.004 eV)

{"conformer": "1", "shape": "C1-C2-C3-C4 116°; C2-C3-C4-N5 115°; C4-N5-C6-Cl7 114°", "relative_energy_ev": 0.000}
{"conformer": "2", "shape": "C1-C2-C3-C4 -20°; C2-C3-C4-N5 114°; C4-N5-C6-Cl7 110°", "relative_energy_ev": 0.016}
{"conformer": "3", "shape": "C1-C2-C3-C4 14°; C2-C3-C4-N5 -119°; C4-N5-C6-Cl7 115°", "relative_energy_ev": 0.024}
{"conformer": "4", "shape": "C1-C2-C3-C4 119°; C2-C3-C4-N5 -125°; C4-N5-C6-Cl7 -116°", "relative_energy_ev": 0.026}